Effects of one substituent (calculated, isolated molecules, 298.15 K, from a machine-learned potential, ±0.5 kcal/mol)

Bond dissociation enthalpy:

| substituent | molecule | product | bond dissociation enthalpy (kcal/mol) |
| --- | --- | --- | --- |
| H | COC(C)(OC)c1ccccc1 | [CH2]C(OC)(OC)c1ccccc1 + [H] | 102.9 |
| isopropenyl | C=C(C)CC(OC)(OC)c1ccccc1 | C=C(C)[CH]C(OC)(OC)c1ccccc1 + [H] | 87.9 |
| propargyl | C#CCCC(OC)(OC)c1ccccc1 | C#CC[CH]C(OC)(OC)c1ccccc1 + [H] | 100.5 |
| methylthio | COC(CSC)(OC)c1ccccc1 | COC([CH]SC)(OC)c1ccccc1 + [H] | 93.4 |
| phenyl | COC(Cc1ccccc1)(OC)c1ccccc1 | COC([CH]c1ccccc1)(OC)c1ccccc1 + [H] | 89.1 |
| fluoromethyl | COC(CCF)(OC)c1ccccc1 | COC([CH]CF)(OC)c1ccccc1 + [H] | 100.3 |

Deprotonation enthalpy:

| substituent | molecule | product | deprotonation enthalpy (kcal/mol) |
| --- | --- | --- | --- |
| methylsulfonyl | CC(=O)OCCS(C)(=O)=O | CC(=O)OC[CH-]S(C)(=O)=O | 355.1 |
| carboxy | CC(=O)OCCC(=O)O | CC(=O)OC[CH-]C(=O)O | 357.1 |
| methoxycarbonyl | COC(=O)CCOC(C)=O | COC(=O)[CH-]COC(C)=O | 360.0 |
| acetyl | CC(=O)CCOC(C)=O | CC(=O)[CH-]COC(C)=O | 356.7 |
| nitro | CC(=O)OCC[N+](=O)[O-] | CC(=O)OC[CH-][N+](=O)[O-] | 347.5 |
| formyl | CC(=O)OCCC=O | CC(=O)OC[CH-]C=O | 353.7 |

Hydrolysis of the C(=O)-O bond with O:

| substituent | molecule | product | reaction enthalpy (kcal/mol) |
| --- | --- | --- | --- |
| nitro | O=C(OC[N+](=O)[O-])C(O)C(F)(F)F | O=C(O)C(O)C(F)(F)F + O=[N+]([O-])CO | -1.4 |
| isopropyl | CC(C)COC(=O)C(O)C(F)(F)F | CC(C)CO + O=C(O)C(O)C(F)(F)F | 6.4 |
| fluoro | O=C(OCF)C(O)C(F)(F)F | O=C(O)C(O)C(F)(F)F + OCF | -0.6 |
| methyl | CCOC(=O)C(O)C(F)(F)F | CCO + O=C(O)C(O)C(F)(F)F | 6.1 |
| acetamido | CC(=O)NCOC(=O)C(O)C(F)(F)F | CC(=O)NCO + O=C(O)C(O)C(F)(F)F | 3.0 |
| methylthio | CSCOC(=O)C(O)C(F)(F)F | CSCO + O=C(O)C(O)C(F)(F)F | 3.4 |
| methoxy | COCOC(=O)C(O)C(F)(F)F | COCO + O=C(O)C(O)C(F)(F)F | 2.4 |
| chloro | O=C(OCCl)C(O)C(F)(F)F | O=C(O)C(O)C(F)(F)F + OCCl | 0.3 |
| phenyl | O=C(OCc1ccccc1)C(O)C(F)(F)F | O=C(O)C(O)C(F)(F)F + OCc1ccccc1 | 5.6 |
| H | COC(=O)C(O)C(F)(F)F | CO + O=C(O)C(O)C(F)(F)F | 6.0 |
| formyl | O=CCOC(=O)C(O)C(F)(F)F | O=C(O)C(O)C(F)(F)F + O=CCO | 1.1 |
| hydroxymethyl | O=C(OCCO)C(O)C(F)(F)F | O=C(O)C(O)C(F)(F)F + OCCO | 4.5 |
| bromo | O=C(OCBr)C(O)C(F)(F)F | O=C(O)C(O)C(F)(F)F + OCBr | 0.3 |
| ethyl | CCCOC(=O)C(O)C(F)(F)F | CCCO + O=C(O)C(O)C(F)(F)F | 6.6 |
| trifluoromethyl | O=C(OCC(F)(F)F)C(O)C(F)(F)F | O=C(O)C(O)C(F)(F)F + OCC(F)(F)F | 1.1 |
| carboxy | O=C(O)COC(=O)C(O)C(F)(F)F | O=C(O)C(O)C(F)(F)F + O=C(O)CO | 1.6 |
| amino | NCOC(=O)C(O)C(F)(F)F | NCO + O=C(O)C(O)C(F)(F)F | 5.5 |
| mercapto | O=C(OCS)C(O)C(F)(F)F | O=C(O)C(O)C(F)(F)F + OCS | 3.5 |
| dimethylamino | CN(C)COC(=O)C(O)C(F)(F)F | CN(C)CO + O=C(O)C(O)C(F)(F)F | 6.3 |
| cyano | N#CCOC(=O)C(O)C(F)(F)F | N#CCO + O=C(O)C(O)C(F)(F)F | 1.4 |